Distorted molecules, calculated positions (Å), displacements from the relaxed shape (Å), forces (kcal/mol/Å, ±0.2) and work on the way back, half of force times distance (kcal/mol). Atoms in the order of the SMILES, hydrogens last

S=C(C[C@H]1CO1)OCC1CC1:

atom x y z dx dy dz Fx Fy Fz work
S1 1.730 0.541 -2.185 0.054 -0.058 0.008 -6.3 4.4 11.1 0.3
C2 0.470 0.912 -1.189 0.058 -0.028 0.031 3.0 -3.7 -23.7 0.2
C3 0.040 2.279 -0.808 0.017 -0.046 -0.023 9.6 -19.1 68.9 0.3
C4 0.464 2.541 0.750 0.053 -0.004 0.094 -110.1 -35.5 -72.4 6.2
C5 1.687 3.037 1.059 -0.012 -0.106 0.066 73.7 102.6 -96.4 9.1
O6 0.385 3.944 1.005 -0.102 0.038 -0.063 43.4 -38.7 22.0 3.6
O7 -0.373 0.034 -0.677 0.027 -0.015 -0.018 -15.6 24.4 14.4 0.5
C8 -0.208 -1.307 -0.967 -0.034 0.040 -0.034 -4.7 -41.0 40.8 1.4
C9 -1.240 -2.142 -0.249 -0.033 -0.018 -0.055 79.2 -19.2 40.3 2.2
C10 -1.063 -2.462 1.226 -0.093 -0.003 -0.023 83.6 -2.9 -14.1 3.7
C11 -0.865 -3.581 0.108 -0.001 -0.049 -0.096 -31.5 45.8 35.4 2.8
H12 0.560 2.980 -1.389 0.036 -0.078 0.020 11.2 24.5 -14.9 0.9
H13 -1.046 2.365 -0.879 0.012 -0.073 0.008 4.4 2.1 0.5 0.0
H14 -0.004 1.869 1.480 0.055 -0.017 0.102 -4.4 6.6 -8.6 0.6
H15 2.434 3.410 0.199 0.067 -0.015 0.010 -41.6 -26.0 46.1 1.0
H16 2.127 2.924 1.966 -0.031 -0.005 0.017 20.8 -4.2 59.7 -0.2
H17 0.759 -1.619 -0.605 -0.075 -0.011 0.004 13.0 -4.1 -2.2 0.5
H18 -0.265 -1.469 -1.996 -0.036 0.025 0.017 0.8 -4.0 -41.0 0.4
H19 -2.202 -1.991 -0.464 0.027 -0.053 0.030 -81.3 13.3 -30.1 1.9
H20 -1.904 -2.487 1.913 -0.081 -0.011 0.004 5.4 -2.7 -7.2 0.2
H21 -0.014 -2.153 1.665 0.040 -0.052 -0.031 -56.9 -9.5 -15.5 0.7
H22 0.132 -3.939 -0.083 0.010 -0.043 -0.037 -1.3 -1.9 1.0 0.0
H23 -1.703 -4.251 0.188 -0.057 0.023 0.035 5.3 -11.2 -14.1 0.5

Sum of the work: 36.9 kcal/mol. Energy above the relaxed shape: 38.2 kcal/mol

C/C(O)=C\CN:

atom x y z dx dy dz Fx Fy Fz work
C1 -1.815 -0.580 -0.261 0.011 -0.051 -0.003 7.4 50.6 13.7 1.3
C2 -0.636 -0.034 -0.978 0.000 -0.019 0.015 12.6 -5.4 0.5 -0.1
O3 -1.022 0.365 -2.236 -0.015 -0.012 0.018 21.8 5.2 -4.3 0.2
C4 0.638 0.055 -0.533 0.012 -0.022 0.029 -26.7 21.5 -56.2 1.2
C5 1.103 -0.293 0.787 -0.029 0.020 -0.001 48.1 -48.6 26.1 1.2
N6 1.682 0.872 1.441 -0.011 0.011 -0.022 15.2 -9.6 -4.8 0.1
H7 -1.608 -0.781 0.764 -0.016 0.003 -0.006 4.1 -10.2 13.0 0.1
H8 -2.249 -1.380 -0.753 -0.033 0.034 0.008 -12.7 -42.0 -21.0 0.6
H9 -2.580 0.192 -0.266 0.030 -0.033 0.003 -3.3 5.0 -0.2 0.1
H10 -0.225 0.695 -2.695 0.004 -0.008 0.018 -15.3 -5.3 6.6 -0.1
H11 1.352 0.528 -1.250 -0.015 0.029 -0.016 -8.5 -10.2 18.3 0.2
H12 0.333 -0.810 1.387 -0.011 0.001 0.028 4.3 5.3 -6.9 0.1
H13 1.970 -1.066 0.670 0.027 -0.031 -0.007 -31.3 27.1 7.0 0.9
H14 2.039 0.651 2.352 -0.007 0.042 -0.025 4.9 -5.8 6.3 0.2
H15 0.972 1.540 1.586 0.006 -0.011 -0.020 -20.7 22.3 1.9 0.2

Sum of the work: 6.3 kcal/mol. Energy above the relaxed shape: 6.4 kcal/mol